# Calculated proton affinities (isolated molecules, 298.15 K, ±2 kJ/mol)

## Nc1ccc2ccccc2c1

{"ion_formed": "[NH3+]c1ccc2ccccc2c1", "atom": "N", "proton_affinity_kj_per_mol": 888.6}

## COOCO

{"ion_formed": "COOC[OH2+]", "atom": "O", "proton_affinity_kj_per_mol": 773.6}
{"ion_formed": "C[OH+]OCO", "atom": "O", "proton_affinity_kj_per_mol": 755.6}
{"ion_formed": "CO[OH+]CO", "atom": "O", "proton_affinity_kj_per_mol": 754.7}

## CO[SiH2]CF

{"ion_formed": "C[OH+][SiH2]CF", "atom": "O", "proton_affinity_kj_per_mol": 793.5}

## C#CC1CSC2CCCCC12

{"ion_formed": "C#CC1C[SH+]C2CCCCC12", "atom": "S", "proton_affinity_kj_per_mol": 863.6}

## C=CC=NC(F)(F)F

{"ion_formed": "C=CC=[NH+]C(F)(F)F", "atom": "N", "proton_affinity_kj_per_mol": 847.5}

## C=CCC(=O)COC(C)=O

{"ion_formed": "C=CCC(=O)COC(C)=[OH+]", "atom": "O", "proton_affinity_kj_per_mol": 854.3}
{"ion_formed": "C=CCC(=O)C[OH+]C(C)=O", "atom": "O", "proton_affinity_kj_per_mol": 792.2}

## Oc1ncc(-c2ccccc2)cn1

{"ion_formed": "Oc1ncc(-c2ccccc2)c[nH+]1", "atom": "N", "proton_affinity_kj_per_mol": 915.5}
{"ion_formed": "[OH2+]c1ncc(-c2ccccc2)cn1", "atom": "O", "proton_affinity_kj_per_mol": 747.7}